Conformers, computed (gas phase, atoms numbered as in the SMILES, hydrogens last, ±0.1 kcal/mol):

CC#C/C=N\CC(F)F

conformer,shape,ΔE (kcal/mol)
1,C4-N5-C6-C7 137°; N5-C6-C7-F8 -70°,0.00
2,C4-N5-C6-C7 133°; N5-C6-C7-F8 -71°,0.00
3,C4-N5-C6-C7 -91°; N5-C6-C7-F8 -66°,1.53
4,C4-N5-C6-C7 117°; N5-C6-C7-F8 58°,2.19
5,C4-N5-C6-C7 179°; N5-C6-C7-F8 59°,2.37

CC#C/C=N/CCC(=O)O

conformer,shape,ΔE (kcal/mol)
1,C4-N5-C6-C7 -117°; N5-C6-C7-C8 72°; C6-C7-C8-O9 19°; C7-C8-O10-H19 -178°,0.00
2,C4-N5-C6-C7 -116°; N5-C6-C7-C8 71°; C6-C7-C8-O9 21°; C7-C8-O10-H19 -178°,0.01
3,C4-N5-C6-C7 -131°; N5-C6-C7-C8 -63°; C6-C7-C8-O9 -142°; C7-C8-O10-H19 -3°; hydrogen bond O10-H···N5 1.83 Å,0.40
4,C4-N5-C6-C7 -125°; N5-C6-C7-C8 -176°; C6-C7-C8-O9 2°; C7-C8-O10-H19 -180°,0.84
5,C4-N5-C6-C7 -123°; N5-C6-C7-C8 -57°; C6-C7-C8-O9 130°; C7-C8-O10-H19 179°,1.73

CC#C/C=N\CCN

conformer,shape,ΔE (kcal/mol)
1,C4-N5-C6-C7 -179°; N5-C6-C7-N8 -63°; C6-C7-N8-H17 60°,0.00
2,C4-N5-C6-C7 -143°; N5-C6-C7-N8 -59°; C6-C7-N8-H17 -64°,0.12
3,C4-N5-C6-C7 -177°; N5-C6-C7-N8 -60°; C6-C7-N8-H17 -62°,0.20
4,C4-N5-C6-C7 96°; N5-C6-C7-N8 175°; C6-C7-N8-H17 -61°,0.97
5,C4-N5-C6-C7 -179°; N5-C6-C7-N8 180°; C6-C7-N8-H17 -59°,1.53

CC#C/C=N\COC

conformer,shape,ΔE (kcal/mol)
1,C4-N5-C6-O7 -173°; N5-C6-O7-C8 -67°,0.00
2,C4-N5-C6-O7 -170°; N5-C6-O7-C8 -67°,0.00
3,C4-N5-C6-O7 180°; N5-C6-O7-C8 -180°,2.09
4,C4-N5-C6-O7 79°; N5-C6-O7-C8 180°,3.73

CC#C/C=N/CSC

conformer,shape,ΔE (kcal/mol)
1,C4-N5-C6-S7 -114°; N5-C6-S7-C8 -65°,0.00
2,C4-N5-C6-S7 -108°; N5-C6-S7-C8 -173°,2.34

CC#C/C=N\C[SiH3]

conformer,shape,ΔE (kcal/mol)
1,C4-N5-C6-Si7 96°,0.00
2,C4-N5-C6-Si7 -179°,2.99